**Conformers, computed (isolated molecules, atoms numbered as in the SMILES, hydrogens last, ±0.004 eV)**

C=Cc1cccc(CCCc2cc3cccnc3c3occc23)c1

{"conformer": "1", "shape": "C1-C2-C3-C4 176°; C6-C7-C8-C9 -60°; C7-C8-C9-C10 -56°; C8-C9-C10-C11 -56°; C9-C10-C11-C12 113°", "energy_above_the_lowest_ev": 0.000}
{"conformer": "2", "shape": "C1-C2-C3-C4 -169°; C6-C7-C8-C9 71°; C7-C8-C9-C10 76°; C8-C9-C10-C11 -65°; C9-C10-C11-C12 -49°", "energy_above_the_lowest_ev": 0.030}
{"conformer": "3", "shape": "C1-C2-C3-C4 8°; C6-C7-C8-C9 -69°; C7-C8-C9-C10 -56°; C8-C9-C10-C11 -60°; C9-C10-C11-C12 -51°", "energy_above_the_lowest_ev": 0.045}
{"conformer": "4", "shape": "C1-C2-C3-C4 0°; C6-C7-C8-C9 123°; C7-C8-C9-C10 -58°; C8-C9-C10-C11 -57°; C9-C10-C11-C12 111°", "energy_above_the_lowest_ev": 0.053}
{"conformer": "5", "shape": "C1-C2-C3-C4 -172°; C6-C7-C8-C9 -124°; C7-C8-C9-C10 58°; C8-C9-C10-C11 58°; C9-C10-C11-C12 -109°", "energy_above_the_lowest_ev": 0.055}

CO[C@H]1C[C@H](C#N)CO1

{"conformer": "1", "shape": "C1-O2-C3-C4 180°", "energy_above_the_lowest_ev": 0.000}
{"conformer": "2", "shape": "C1-O2-C3-C4 86°", "energy_above_the_lowest_ev": 0.146}
{"conformer": "3", "shape": "C1-O2-C3-C4 -59°", "energy_above_the_lowest_ev": 0.158}
{"conformer": "4", "shape": "C1-O2-C3-C4 -71°", "energy_above_the_lowest_ev": 0.206}

CC(C)(C)N1CC[C@H](CN)CC1=O

{"conformer": "1", "shape": "C1-C2-N5-C6 -97°; C7-C8-C9-N10 65°; C8-C9-N10-H30 -171°", "energy_above_the_lowest_ev": 0.000}
{"conformer": "2", "shape": "C1-C2-N5-C6 -23°; C7-C8-C9-N10 56°; C8-C9-N10-H30 67°", "energy_above_the_lowest_ev": 0.013}
{"conformer": "3", "shape": "C1-C2-N5-C6 -98°; C7-C8-C9-N10 180°; C8-C9-N10-H30 61°", "energy_above_the_lowest_ev": 0.021}
{"conformer": "4", "shape": "C1-C2-N5-C6 -125°; C7-C8-C9-N10 -62°; C8-C9-N10-H30 172°", "energy_above_the_lowest_ev": 0.024}
{"conformer": "5", "shape": "C1-C2-N5-C6 -97°; C7-C8-C9-N10 -57°; C8-C9-N10-H30 -162°", "energy_above_the_lowest_ev": 0.031}

CC(=O)O[C@H]1COC(=O)[C@H]1CC(=O)O

{"conformer": "1", "shape": "C1-C2-O4-C5 178°; C2-O4-C5-C6 78°; C8-C10-C11-C12 -175°; C10-C11-C12-O13 6°; C11-C12-O14-H24 -179°", "energy_above_the_lowest_ev": 0.000}
{"conformer": "2", "shape": "C1-C2-O4-C5 178°; C2-O4-C5-C6 80°; C8-C10-C11-C12 178°; C10-C11-C12-O13 -142°; C11-C12-O14-H24 178°", "energy_above_the_lowest_ev": 0.070}
{"conformer": "3", "shape": "C1-C2-O4-C5 -179°; C2-O4-C5-C6 79°; C8-C10-C11-C12 -77°; C10-C11-C12-O13 -26°; C11-C12-O14-H24 178°", "energy_above_the_lowest_ev": 0.072}
{"conformer": "4", "shape": "C1-C2-O4-C5 179°; C2-O4-C5-C6 79°; C8-C10-C11-C12 -82°; C10-C11-C12-O13 -121°; C11-C12-O14-H24 -2°; hydrogen bond O14-H···O9 1.78 Å", "energy_above_the_lowest_ev": 0.106}
{"conformer": "5", "shape": "C1-C2-O4-C5 -180°; C2-O4-C5-C6 79°; C8-C10-C11-C12 -65°; C10-C11-C12-O13 146°; C11-C12-O14-H24 -180°", "energy_above_the_lowest_ev": 0.122}

CC(=O)O[C@H]1COC(=O)[C@@H]1CC(=O)O

{"conformer": "1", "shape": "C1-C2-O4-C5 174°; C2-O4-C5-C6 160°; C8-C10-C11-C12 158°; C10-C11-C12-O13 -12°; C11-C12-O14-H24 180°", "energy_above_the_lowest_ev": 0.000}
{"conformer": "2", "shape": "C1-C2-O4-C5 177°; C2-O4-C5-C6 69°; C8-C10-C11-C12 -59°; C10-C11-C12-O13 -2°; C11-C12-O14-H24 -179°", "energy_above_the_lowest_ev": 0.051}
{"conformer": "3", "shape": "C1-C2-O4-C5 179°; C2-O4-C5-C6 172°; C8-C10-C11-C12 -180°; C10-C11-C12-O13 100°; C11-C12-O14-H24 173°", "energy_above_the_lowest_ev": 0.106}
{"conformer": "4", "shape": "C1-C2-O4-C5 173°; C2-O4-C5-C6 77°; C8-C10-C11-C12 179°; C10-C11-C12-O13 100°; C11-C12-O14-H24 177°", "energy_above_the_lowest_ev": 0.106}
{"conformer": "5", "shape": "C1-C2-O4-C5 177°; C2-O4-C5-C6 70°; C8-C10-C11-C12 -63°; C10-C11-C12-O13 -170°; C11-C12-O14-H24 177°", "energy_above_the_lowest_ev": 0.140}

CC(=O)N[C@]1(CCc2ccccc2)CCC[C@H](O)c2oncc2C1

{"conformer": "1", "shape": "C1-C2-N4-C5 -172°; C2-N4-C5-C6 -63°; N4-C5-C6-C7 -58°; C5-C6-C7-C8 170°; C6-C7-C8-C9 -69°", "energy_above_the_lowest_ev": 0.000}
{"conformer": "2", "shape": "C1-C2-N4-C5 179°; C2-N4-C5-C6 57°; N4-C5-C6-C7 37°; C5-C6-C7-C8 65°; C6-C7-C8-C9 71°", "energy_above_the_lowest_ev": 0.011}
{"conformer": "3", "shape": "C1-C2-N4-C5 179°; C2-N4-C5-C6 57°; N4-C5-C6-C7 54°; C5-C6-C7-C8 95°; C6-C7-C8-C9 61°", "energy_above_the_lowest_ev": 0.014}
{"conformer": "4", "shape": "C1-C2-N4-C5 -178°; C2-N4-C5-C6 -56°; N4-C5-C6-C7 -54°; C5-C6-C7-C8 171°; C6-C7-C8-C9 105°", "energy_above_the_lowest_ev": 0.028}
{"conformer": "5", "shape": "C1-C2-N4-C5 178°; C2-N4-C5-C6 -65°; N4-C5-C6-C7 -66°; C5-C6-C7-C8 61°; C6-C7-C8-C9 -115°", "energy_above_the_lowest_ev": 0.050}